Computed reaction thermochemistry (isolated molecules, 298.15 K, from a machine-learned potential, ±3 kJ/mol)

{"reaction": "NNC1(C=NO)CCC(S)C1 + chlorine (ClCl) -> NNC1(C=NO)CCC(S)(Cl)C1 + hydrogen chloride (Cl)", "type": "chlorination of a saturated carbon", "delta_h_kj_per_mol": -125.3}
{"reaction": "NNC1(F)CC(N)CS1 + hydrogen peroxide (OO) -> NNC1(F)CC(N)CS1=O + water (O)", "type": "oxidation of the sulfur atom with hydrogen peroxide", "delta_h_kj_per_mol": -201.2}